# Computed tautomeric equilibria (gas phase, 298.15 K, ±1.4 kJ/mol)

tautomer A: tautomer B | ΔH (A to B) (kJ/mol) | ΔG (A to B) (kJ/mol)
OCC=C(O)CCO: O=C(CCO)CCO | -44 | -42
OCC=C(O)CCl: O=C(CCl)CCO | -37 | -38
OCCC(O)=CCl: O=C(CCl)CCO | -31 | -33
OC=C(O)CC(O)S: O=C(CO)CC(O)S | -33 | -35
O=CC(O)CC(O)S: O=C(CO)CC(O)S | -12 | -15
OCC(O)=CC(O)S: O=C(CO)CC(O)S | -41 | -42
OCC=C(O)CS: O=C(CS)CCO | -40 | -41
OCCC(O)C=S: O=C(CS)CCO | -57 | -60
OCCC(O)=CS: O=C(CS)CCO | -34 | -33